**Computed enthalpies of isomers of C12H15N7OS2 (isolated molecules, 298.15 K, machine-learned potential, ±1.3 kJ/mol)**

isomer                                              relative enthalpy (kJ/mol)
NC[C@@H]1SC[C@@H]([C@H](/C=N/O)Nc2cc3ncnnc3cn2)S1   10.6
NC[C@@H]1SC[C@H]([C@@H](/C=N/O)Nc2cc3ncnnc3cn2)S1   4.4
NC[C@@H]1SC[C@H]([C@@H](/C=N\O)Nc2cc3ncnnc3cn2)S1   7.0
NC[C@@H]1SC[C@@H]([C@@H](/C=N/O)Nc2cc3ncnnc3cn2)S1  0.0